A relaxed molecule, calculated positions (Å). Atoms in no particular order

22
C8H12O2
C -1.043 -1.503 0.434
H -2.055 -1.860 0.626
C -1.546 0.467 1.891
H -1.596 0.311 -1.563
H 4.582 0.025 -1.636
H -1.543 1.551 1.981
H -0.387 -1.945 1.185
H -0.932 0.063 2.694
C 3.513 -0.102 -1.709
H 3.060 0.753 0.176
C 1.235 0.084 -0.854
C -1.031 0.026 0.525
H -2.944 0.300 -0.415
C 0.390 0.541 0.354
O 0.710 -0.381 -1.845
O 0.905 1.331 1.117
H 3.107 -0.558 -2.602
H -2.567 0.108 2.020
C 2.697 0.291 -0.728
H -0.736 -1.849 -0.549
C -1.917 0.629 -0.574
H -1.902 1.718 -0.529

Bonds of each atom but hydrogen, with their lengths:
C1: H2 1.090, H7 1.091, C12 1.532, H20 1.086
C3: H6 1.088, H8 1.089, C12 1.525, H18 1.090
C9: H5 1.079, H17 1.082, C19 1.335
C11: C14 1.543, O15 1.214, C19 1.482
C12: C1 1.532, C3 1.525, C14 1.521, C21 1.535
C14: C11 1.543, C12 1.521, O16 1.213
O15: C11 1.214
O16: C14 1.213
C19: C9 1.335, H10 1.078, C11 1.482
C21: H4 1.087, C12 1.535, H13 1.090, H22 1.090

Double bonds: C9=C19, C11=O15, C14=O16

SMILES: C=CC(=O)C(=O)C(C)(C)C

Atoms in the order of the SMILES: C9, C19, C11, O15, C14, O16, C12, C21, C3, C1